## Geometry (computed, isolated molecules, Å, at the energy minimum)

### CS(=O)(=O)/C=C/[C@H](C=O)CO, C6H10O4S

21
CS(=O)(=O)/C=C/[C@H](C=O)CO C6H10O4S
C -1.6270 0.2645 -2.6890
S -1.8216 -0.9491 -1.4227
O -1.2046 -2.1628 -1.8716
O -3.1926 -0.9407 -1.0072
C -0.8653 -0.2995 -0.1009
C 0.2613 -0.9057 0.2662
C 1.1422 -0.4198 1.3806
C 0.3192 0.1969 2.4877
O 0.4633 1.3312 2.8814
C 2.2137 0.5545 0.8745
O 1.6544 1.7270 0.3290
H -1.9815 1.2232 -2.3208
H -0.5808 0.3115 -2.9759
H -2.2425 -0.0718 -3.5205
H -1.2743 0.5817 0.3769
H 0.5748 -1.7814 -0.2895
H 1.6465 -1.2885 1.8187
H -0.4504 -0.4560 2.9316
H 2.7906 0.0804 0.0830
H 2.8909 0.7876 1.6992
H 1.2837 2.2167 1.0694

Rotational constants (GHz): 1.826, 0.496, 0.473

### O=C(/C=C\c1ccc([N+](=O)[O-])cc1)OCS, C10H9NO4S

25
O=C(/C=C\c1ccc([N+](=O)[O-])cc1)OCS C10H9NO4S
O 1.2938 -1.0864 3.3955
C 1.2903 -0.4698 2.3574
C 2.3337 -0.6326 1.3216
C 2.2188 -0.4826 -0.0058
C 1.0225 -0.1840 -0.8083
C -0.2202 -0.7645 -0.5405
C -1.3204 -0.4775 -1.3333
C -1.1601 0.3933 -2.4005
N -2.3231 0.7082 -3.2397
O -2.1574 1.4880 -4.1664
O -3.3855 0.1741 -2.9585
C 0.0610 0.9706 -2.7094
C 1.1532 0.6643 -1.9116
O 0.3666 0.4569 2.0489
C -0.6889 0.5917 3.0035
S -1.8954 -0.7427 2.9505
H 3.2867 -0.9345 1.7326
H 3.1288 -0.6123 -0.5815
H -0.3321 -1.4480 0.2881
H -2.2863 -0.9153 -1.1380
H 0.1418 1.6340 -3.5555
H 2.1173 1.0984 -2.1392
H -1.2081 1.5010 2.7233
H -0.2728 0.6745 4.0019
H -1.1644 -1.6048 3.6649

Rotational constants (GHz): 0.798, 0.273, 0.216